Relaxed molecules: calculated positions (Å); atoms in no particular order

atom,x (Å),y (Å),z (Å)
C1,0.340,0.890,3.848
H2,-0.683,0.485,0.147
H3,0.764,-2.234,0.569
H4,-1.070,0.328,-4.210
C5,-0.053,-1.316,2.244
H6,0.251,-2.112,2.909
O7,-1.611,0.798,2.146
H8,1.068,1.601,-3.678
H9,-0.165,1.645,4.447
C10,-0.108,-0.402,-0.112
C11,1.275,0.888,-2.880
H12,-1.765,-0.764,-3.004
N13,0.300,-0.649,-1.295
H14,0.947,1.353,3.076
H15,1.844,1.396,-2.102
C16,-0.834,-0.371,-3.407
C17,0.220,-1.370,0.933
C18,-0.025,0.327,-2.325
H19,-0.261,-1.200,-3.822
H20,-0.620,1.147,-1.901
H21,0.932,0.238,4.486
O22,-1.687,-0.704,4.123
S23,-0.944,-0.054,3.086
H24,1.887,0.081,-3.282

Bonds of each atom but hydrogen, with their lengths:
C1: H9 1.088, H14 1.086, H21 1.087, S23 1.766
C5: H6 1.081, C17 1.340, S23 1.759
O7: S23 1.433
C10: H2 1.088, N13 1.276, C17 1.462
C11: H8 1.090, H15 1.090, C18 1.521, H24 1.090
N13: C10 1.276, C18 1.456
C16: H4 1.090, H12 1.088, C18 1.521, H19 1.090
C17: H3 1.084, C5 1.340, C10 1.462
C18: C11 1.521, N13 1.456, C16 1.521, H20 1.098
O22: S23 1.432
S23: C1 1.766, C5 1.759, O7 1.433, O22 1.432

Double bonds: C5=C17, O7=S23, C10=N13, O22=S23

N13=C10 E: C18 and C17 on opposite sides
C17=C5 Z: C10 and S23 on the same side

SMILES: CC(C)/N=C/C=C\S(C)(=O)=O

Atoms in the order of the SMILES: C11, C18, C16, N13, C10, C17, C5, S23, C1, O7, O22


atom,x (Å),y (Å),z (Å)
O1,-1.713,0.238,0.702
H2,-1.782,-2.435,0.273
H3,0.967,2.281,-2.002
H4,-0.096,2.322,1.200
H5,1.025,-1.188,0.276
C6,0.209,2.196,0.164
N7,0.019,1.143,-0.520
C8,-0.763,-2.368,0.647
H9,-0.831,-2.152,1.711
C10,0.896,3.367,-0.483
C11,-0.673,0.072,0.119
N12,0.443,-4.664,0.302
O13,1.105,4.382,0.120
H14,0.055,-1.453,-1.147
C15,-0.101,-3.658,0.464
C16,-0.005,-1.260,-0.075
O17,1.245,3.177,-1.755

Bonds of each atom but hydrogen, with their lengths:
O1: C11 1.204
C6: H4 1.087, N7 1.270, C10 1.504
N7: C6 1.270, C11 1.426
C8: H2 1.088, H9 1.088, C15 1.461, C16 1.524
C10: C6 1.504, O13 1.199, O17 1.333
C11: O1 1.204, N7 1.426, C16 1.503
N12: C15 1.155
O13: C10 1.199
C15: C8 1.461, N12 1.155
C16: H5 1.091, C8 1.524, C11 1.503, H14 1.091
O17: H3 0.970, C10 1.333

Double bonds: O1=C11, C6=N7, C10=O13
Triple bond: N12#C15

N7=C6 E: C11 and C10 on opposite sides

SMILES: N#CCCC(=O)/N=C/C(=O)O

Atoms in the order of the SMILES: N12, C15, C8, C16, C11, O1, N7, C6, C10, O13, O17


atom,x (Å),y (Å),z (Å)
O1,2.922,-1.052,0.103
C2,-1.662,0.961,0.448
C3,-1.123,0.036,-0.545
H4,4.962,-2.335,-0.583
H5,-4.616,2.453,1.238
H6,-3.210,3.404,3.041
H7,-1.816,-0.271,-1.324
H8,0.861,-0.203,0.177
H9,3.950,-3.587,-1.346
H10,4.481,-2.207,-2.293
C11,0.541,-1.370,-1.615
C12,-0.878,1.509,1.472
H13,0.170,1.255,1.545
C14,-3.570,2.190,1.307
C15,-1.433,2.380,2.396
C16,2.927,-1.761,-0.888
H17,-0.813,2.796,3.178
C18,-3.012,1.319,0.379
H19,-3.628,0.904,-0.408
C20,1.753,-1.944,-1.770
C21,4.165,-2.519,-1.297
H22,-0.218,-1.610,-2.354
C23,-2.781,2.724,2.319
H24,1.900,-2.608,-2.614
C25,0.130,-0.462,-0.573

Bonds of each atom but hydrogen, with their lengths:
O1: C16 1.219
C2: C3 1.460, C12 1.401, C18 1.398
C3: C2 1.460, H7 1.087, C25 1.349
C11: C20 1.350, H22 1.086, C25 1.442
C12: C2 1.401, H13 1.081, C15 1.386
C14: H5 1.081, C18 1.390, C23 1.390
C15: C12 1.386, H17 1.081, C23 1.393
C16: O1 1.219, C20 1.480, C21 1.508
C18: C2 1.398, C14 1.390, H19 1.082
C20: C11 1.350, C16 1.480, H24 1.084
C21: H4 1.086, H9 1.091, H10 1.091, C16 1.508
C23: H6 1.081, C14 1.390, C15 1.393
C25: C3 1.349, H8 1.079, C11 1.442

Double bonds: O1=C16, C3=C25, C11=C20
Aromatic bonds: C2:C12, C2:C18, C12:C15, C14:C18, C14:C23, C15:C23

C20=C11 Z: C16 and C25 on the same side
C25=C3 E: C11 and C2 on opposite sides

SMILES: CC(=O)/C=C\C=C\c1ccccc1

Atoms in the order of the SMILES: C21, C16, O1, C20, C11, C25, C3, C2, C18, C14, C23, C15, C12


atom,x (Å),y (Å),z (Å)
H1,1.571,1.769,2.174
C2,-0.102,-0.487,-1.742
C3,1.330,0.909,1.562
O4,1.413,-0.346,2.233
C5,-0.332,-1.276,-0.496
H6,-0.533,1.450,-2.709
H7,-0.228,-1.029,-2.674
C8,-1.614,-1.129,0.290
C9,-0.560,-0.595,0.820
H10,-2.665,-1.347,0.313
H11,0.168,-2.241,-0.492
O12,1.047,0.384,-1.762
H13,-0.542,1.482,-0.873
C14,0.116,0.144,1.876
H15,-0.493,0.449,2.717
C16,-0.262,0.963,-1.781
H17,1.689,0.904,0.541

Bonds of each atom but hydrogen, with their lengths:
C2: C5 1.493, H7 1.085, O12 1.442, C16 1.459
C3: H1 1.083, O4 1.426, C14 1.469, H17 1.082
O4: C3 1.426, C14 1.432
C5: C2 1.493, C8 1.511, C9 1.499, H11 1.087
C8: C5 1.511, C9 1.295, H10 1.074
C9: C5 1.499, C8 1.295, C14 1.455
O12: C2 1.442, C16 1.431
C14: C3 1.469, O4 1.432, C9 1.455, H15 1.082
C16: C2 1.459, H6 1.082, O12 1.431, H13 1.083

Double bond: C8=C9

SMILES: C1=C([C@@H]2CO2)[C@@H]1[C@H]1CO1

Atoms in the order of the SMILES: C8, C9, C14, C3, O4, C5, C2, C16, O12


atom,x (Å),y (Å),z (Å)
C1,0.033,-0.895,-1.452
N2,1.333,-0.182,0.379
H3,-0.910,-1.435,-1.311
H4,-0.099,-0.255,-2.331
H5,1.732,-1.652,-0.993
O6,1.073,-1.808,-1.678
H7,-0.874,0.607,2.104
O8,1.437,0.690,1.476
N9,-1.540,0.678,1.345
C10,0.244,-0.008,-0.262
H11,-1.999,-0.220,1.270
H12,-1.546,1.050,-0.703
H13,2.303,0.478,1.828
C14,-0.824,0.986,0.111
H15,-0.365,1.967,0.217

Bonds of each atom but hydrogen, with their lengths:
C1: H3 1.096, H4 1.095, O6 1.402, C10 1.499
N2: O8 1.405, C10 1.276
O6: C1 1.402, H5 0.963
O8: N2 1.405, H13 0.959
N9: H7 1.012, H11 1.011, C14 1.460
C10: C1 1.499, N2 1.276, C14 1.506
C14: N9 1.460, C10 1.506, H12 1.090, H15 1.088

Double bond: N2=C10

C10=N2 E: C1 and O8 on opposite sides

SMILES: NC/C(CO)=N\O

Atoms in the order of the SMILES: N9, C14, C10, C1, O6, N2, O8


atom,x (Å),y (Å),z (Å)
H1,-0.796,-1.172,0.185
C2,-0.890,1.216,1.387
C3,0.317,-0.876,-1.622
H4,0.509,1.540,-0.180
C5,0.036,-0.555,-0.159
C6,-0.364,0.906,0.009
H7,-1.088,2.280,1.510
H8,1.352,-1.830,0.754
F9,-2.100,0.549,1.578
H10,2.002,-0.395,0.366
H11,0.610,-1.919,-1.741
H12,1.131,-0.251,-1.998
H13,-1.122,1.172,-0.730
H14,-0.561,-0.696,-2.243
H15,-0.202,0.869,2.154
N16,1.165,-0.836,0.731

Bonds of each atom but hydrogen, with their lengths:
C2: C6 1.507, H7 1.089, F9 1.395, H15 1.087
C3: C5 1.524, H11 1.090, H12 1.093, H14 1.090
C5: H1 1.091, C3 1.524, C6 1.524, N16 1.465
C6: C2 1.507, H4 1.095, C5 1.524, H13 1.092
F9: C2 1.395
N16: C5 1.465, H8 1.012, H10 1.014

C5 [C@@H]: H1, N16, C6 clockwise seen from C3

SMILES: C[C@@H](N)CCF

Atoms in the order of the SMILES: C3, C5, N16, C6, C2, F9